Calculated positions (pm), relaxed molecules. Atoms in no particular order

22
C10H11N
H 148.3 59.1 202.4
H 8.8 -355.7 -259.0
H -33.2 -316.3 -16.1
N 204.2 311.0 316.6
C -41.9 -103.7 -27.6
H 129.3 -244.8 -192.9
C 121.9 304.0 235.7
H 111.3 -165.4 108.9
H -75.3 329.3 176.7
C 18.1 293.5 133.3
C -60.5 -239.8 -88.8
C 23.5 -257.0 -215.3
H -190.6 -8.8 -150.0
C -95.4 132.4 -20.4
C 0.0 153.2 79.2
H -3.7 -182.3 -289.8
C 74.1 44.9 125.1
H -154.1 215.7 -56.8
H -165.9 -254.8 -112.7
H 43.9 361.9 52.4
C -115.9 5.7 -72.9
C 53.0 -82.0 71.9

Bonds of each atom but hydrogen, with their lengths:
N4: C7 115.6
C5: C11 150.4, C21 139.6, C22 139.2
C7: N4 115.6, C10 146.2
C10: C7 146.2, H9 109.0, C15 151.5, H20 109.0
C11: H3 109.0, C5 150.4, C12 152.8, H19 109.1
C12: H2 108.9, H6 108.8, C11 152.8, H16 109.0
C14: C15 139.5, H18 108.2, C21 138.7
C15: C10 151.5, C14 139.5, C17 139.0
C17: H1 108.1, C15 139.0, C22 139.2
C21: C5 139.6, H13 108.3, C14 138.7
C22: C5 139.2, H8 108.3, C17 139.2

Triple bond: N4#C7
Aromatic bonds: C5:C21, C5:C22, C14:C15, C14:C21, C15:C17, C17:C22

SMILES: CCc1ccc(CC#N)cc1

Atoms in the order of the SMILES: C12, C11, C5, C21, C14, C15, C10, C7, N4, C17, C22

---

17
C6H8BrNO
C -27.8 -160.1 41.4
C 66.2 -231.9 -38.2
C -134.9 190.4 -61.6
H 187.8 63.1 -28.5
H -138.0 62.2 162.7
O -41.8 202.9 44.1
C 164.6 -142.5 -70.9
H -235.6 172.9 -22.7
Br 317.7 -164.4 -174.7
C -38.0 87.3 125.8
H 24.2 114.7 211.0
N 135.9 -21.7 -14.3
H -118.3 -199.1 84.6
C 17.4 -31.1 54.4
H -133.3 284.1 -116.3
H -108.5 108.5 -128.9
H 62.3 -335.1 -68.0

Bonds of each atom but hydrogen, with their lengths:
C1: C2 142.6, H13 107.6, C14 137.3
C2: C1 142.6, C7 136.9, H17 107.5
C3: O6 141.4, H8 109.4, H15 108.5, H16 109.2
O6: C3 141.4, C10 141.6
C7: C2 136.9, Br9 186.3, N12 136.5
Br9: C7 186.3
C10: H5 109.5, O6 141.6, H11 109.0, C14 148.9
N12: H4 100.4, C7 136.5, C14 137.3
C14: C1 137.3, C10 148.9, N12 137.3

Aromatic bonds: C1:C2, C1:C14, C2:C7, C7:N12, N12:C14

SMILES: COCc1ccc(Br)[nH]1

Atoms in the order of the SMILES: C3, O6, C10, C14, C1, C2, C7, Br9, N12